Enthalpies of homolysis (computed, gas phase, 298.15 K, ±0.02 eV):

CC([SiH3])C=O

bond	radicals formed	enthalpy of homolysis (eV)
C-H	[CH2]C([SiH3])C=O + [H] (hydrogen atom)	4.299
Si-H	CC([SiH2])C=O + [H] (hydrogen atom)	4.019
C-H	CC([SiH3])[C]=O + [H] (hydrogen atom)	3.865
C-H	C[C]([SiH3])C=O + [H] (hydrogen atom)	3.859
C-C	[CH3] (methyl radical) + O=C[CH][SiH3]	3.525
C-C	C[CH][SiH3] + [CH]=O (formyl radical)	3.507
C-Si	C[CH]C=O + [SiH3]	3.258

CCC(C=O)CC(=O)O

bond	radicals formed	enthalpy of homolysis (eV)
O-H	CCC(C=O)CC([O])=O + [H] (hydrogen atom)	4.777
C-O	CCC(C=O)C[C]=O + [OH] (hydroxyl radical)	4.775
C-H	[CH2]CC(C=O)CC(=O)O + [H] (hydrogen atom)	4.382
C-H	C[CH]C(C=O)CC(=O)O + [H] (hydrogen atom)	4.258
C-H	CCC([CH]C(=O)O)C=O + [H] (hydrogen atom)	4.117
C-C	[CH2]C(C=O)CC + O=[C]O	4.049
C-H	CCC([C]=O)CC(=O)O + [H] (hydrogen atom)	3.904
C-C	[CH3] (methyl radical) + [CH2]C(C=O)CC(=O)O	3.869
C-H	CC[C](C=O)CC(=O)O + [H] (hydrogen atom)	3.782
C-C	CC[CH]CC(=O)O + [CH]=O (formyl radical)	3.580
C-C	[CH2]C (ethyl radical) + O=C[CH]CC(=O)O	3.459
C-C	CC[CH]C=O + [CH2]C(=O)O	3.305

CCCC(C#N)C=O

bond	radicals formed	enthalpy of homolysis (eV)
C-C	CCC[CH]C=O + [C]#N	4.672
C-H	[CH2]CCC(C#N)C=O + [H] (hydrogen atom)	4.387
C-H	CC[CH]C(C#N)C=O + [H] (hydrogen atom)	4.307
C-H	C[CH]CC(C#N)C=O + [H] (hydrogen atom)	4.295
C-C	[CH2]C (ethyl radical) + [CH2]C(C#N)C=O	3.938
C-H	CCCC([C]=O)C#N + [H] (hydrogen atom)	3.932
C-C	[CH3] (methyl radical) + [CH2]CC(C#N)C=O	3.915
C-H	CCC[C](C#N)C=O + [H] (hydrogen atom)	3.634
C-C	[CH2]CC + N#C[CH]C=O	3.377
C-C	CCC[CH]C#N + [CH]=O (formyl radical)	3.149

CCCC(C=O)C1CC1

bond	radicals formed	enthalpy of homolysis (eV)
C-H	CCCC(C=O)C1[CH]C1 + [H] (hydrogen atom)	4.700
C-H	CCCC(C=O)[C]1CC1 + [H] (hydrogen atom)	4.609
C-H	[CH2]CCC(C=O)C1CC1 + [H] (hydrogen atom)	4.368
C-H	CC[CH]C(C=O)C1CC1 + [H] (hydrogen atom)	4.280
C-H	C[CH]CC(C=O)C1CC1 + [H] (hydrogen atom)	4.259
C-C	[CH3] (methyl radical) + [CH2]CC(C=O)C1CC1	3.866
C-H	CCCC([C]=O)C1CC1 + [H] (hydrogen atom)	3.849
C-C	[CH2]C (ethyl radical) + [CH2]C(C=O)C1CC1	3.832
C-C	CCC[CH]C=O + [CH]1CC1	3.809
C-H	CCC[C](C=O)C1CC1 + [H] (hydrogen atom)	3.686
C-C	CCC[CH]C1CC1 + [CH]=O (formyl radical)	3.470
C-C	[CH2]CC + O=C[CH]C1CC1	3.265